**Computed enthalpies of isomers of C12H10FNO (isolated molecules, 298.15 K, machine-learned potential, ±3 kJ/mol)**

isomer,relative enthalpy (kJ/mol)
N#CC/C=C/C(=O)Cc1ccc(F)cc1,0
N#Cc1ccc(CC(=O)/C=C/CF)cc1,4
N#Cc1ccc([C@H](C=O)/C=C/CF)cc1,38
Fc1ccc([C@H]2N[C@@H]2c2ccco2)cc1,78
C=C(F)CO/C=C\c1ccc(C#N)cc1,81
C=C(CO/C=C/C#N)c1ccc(F)cc1,83
Fc1ccc(N2C[C@H]2c2ccco2)cc1,104
Fc1ccc([C@H]2CN2c2ccco2)cc1,105
C=CO[C@H](C#N)/C=C/c1ccc(F)cc1,105
C=C(CO/C=C\F)c1ccc(C#N)cc1,113
CC#C[C@](O)(C#N)Cc1ccc(F)cc1,123
C#CCC[C@](O)(C#N)c1ccc(F)cc1,123